Enthalpies of homolysis of C=CC1CN(C(C)C)CCO1 (computed, gas phase, 298.15 K, from a machine-learned potential, ±0.5 kcal/mol)

bond: radicals formed; enthalpy of homolysis (kcal/mol)
- C-H: [CH]=CC1CN(C(C)C)CCO1 + hydrogen atom, [H]; 111.5
- C-H: C=[C]C1CN(C(C)C)CCO1 + hydrogen atom, [H]; 109.5
- C-H: [CH2]C(C)N1CCOC(C=C)C1 + hydrogen atom, [H]; 101.6
- C-C: vinyl radical, [CH]=C + CC(C)N1C[CH]OCC1; 99.0
- C-H: C=CC1CN(C(C)C)C[CH]O1 + hydrogen atom, [H]; 97.3
- C-H: C=CC1CN([C](C)C)CCO1 + hydrogen atom, [H]; 92.4
- C-H: C=CC1[CH]N(C(C)C)CCO1 + hydrogen atom, [H]; 92.3
- C-H: C=CC1CN(C(C)C)[CH]CO1 + hydrogen atom, [H]; 92.0
- C-H: C=C[C]1CN(C(C)C)CCO1 + hydrogen atom, [H]; 83.4
- C-C: C=CC1CN([CH]C)CCO1 + methyl radical, [CH3]; 81.4
- C-N: C=CC1C[N]CCO1 + isopropyl radical, C[CH]C; 78.4